# Conformers, calculated (isolated molecules, atoms numbered as in the SMILES, hydrogens last, machine-learned potential, ±0.4 kJ/mol)

## C[C@](/C(Cl)=N\O)(c1cn([C@@](N)(C=O)C(F)F)nn1)c1nnno1

{"conformer": "1", "shape": "C1-C2-C3-Cl4 -102°; C3-N5-O6-H27 175°; C1-C2-C7-C8 -161°; C8-N9-C10-N11 -8°; N9-C10-N11-H29 136°; hydrogen bond N11-H···O13 2.17 Å", "relative_energy_kj_per_mol": 0.00}
{"conformer": "2", "shape": "C1-C2-C3-Cl4 -10°; C3-N5-O6-H27 -178°; C1-C2-C7-C8 -104°; C8-N9-C10-N11 -5°; N9-C10-N11-H29 136°; hydrogen bond N11-H···O13 2.16 Å", "relative_energy_kj_per_mol": 0.50}
{"conformer": "3", "shape": "C1-C2-C3-Cl4 -101°; C3-N5-O6-H27 176°; C1-C2-C7-C8 -158°; C8-N9-C10-N11 -7°; N9-C10-N11-H29 136°; hydrogen bond N11-H···O13 2.16 Å", "relative_energy_kj_per_mol": 0.60}
{"conformer": "4", "shape": "C1-C2-C3-Cl4 -101°; C3-N5-O6-H27 174°; C1-C2-C7-C8 9°; C8-N9-C10-N11 -169°; N9-C10-N11-H29 -59°", "relative_energy_kj_per_mol": 14.89}
{"conformer": "5", "shape": "C1-C2-C3-Cl4 -102°; C3-N5-O6-H27 175°; C1-C2-C7-C8 -160°; C8-N9-C10-N11 -58°; N9-C10-N11-H29 154°", "relative_energy_kj_per_mol": 15.48}

## C[C@H]([C@H](Cl)C#N)n1ccnc1[C@H](O)c1ccc(Cl)nc1N(C)C

{"conformer": "1", "shape": "C1-C2-C3-Cl4 70°; C1-C2-N7-C8 56°; N10-C11-C12-O13 12°; C11-C12-O13-H32 -9°; C11-C12-C14-C15 47°; hydrogen bond O13-H···N10 2.07 Å", "relative_energy_kj_per_mol": 0.00}
{"conformer": "2", "shape": "C1-C2-C3-Cl4 71°; C1-C2-N7-C8 50°; N10-C11-C12-O13 -111°; C11-C12-O13-H32 58°; C11-C12-C14-C15 136°", "relative_energy_kj_per_mol": 2.34}
{"conformer": "3", "shape": "C1-C2-C3-Cl4 -179°; C1-C2-N7-C8 -106°; N10-C11-C12-O13 33°; C11-C12-O13-H32 -28°; C11-C12-C14-C15 44°; hydrogen bond O13-H···N10 2.16 Å", "relative_energy_kj_per_mol": 4.00}
{"conformer": "4", "shape": "C1-C2-C3-Cl4 -62°; C1-C2-N7-C8 43°; N10-C11-C12-O13 -10°; C11-C12-O13-H32 17°; C11-C12-C14-C15 -139°; hydrogen bond O13-H···N10 2.00 Å", "relative_energy_kj_per_mol": 8.83}
{"conformer": "5", "shape": "C1-C2-C3-Cl4 -60°; C1-C2-N7-C8 51°; N10-C11-C12-O13 -145°; C11-C12-O13-H32 -152°; C11-C12-C14-C15 -37°", "relative_energy_kj_per_mol": 16.84}

## C[C@H]([C@H](Cl)C#N)n1ccnc1[C@@H](O)c1ccc(Cl)nc1N(C)C

{"conformer": "1", "shape": "C1-C2-C3-Cl4 67°; C1-C2-N7-C8 46°; N10-C11-C12-O13 -12°; C11-C12-O13-H32 8°; C11-C12-C14-C15 -48°; hydrogen bond O13-H···N10 2.06 Å", "relative_energy_kj_per_mol": 0.00}
{"conformer": "2", "shape": "C1-C2-C3-Cl4 -179°; C1-C2-N7-C8 -94°; N10-C11-C12-O13 -8°; C11-C12-O13-H32 4°; C11-C12-C14-C15 -48°; hydrogen bond O13-H···N10 1.98 Å", "relative_energy_kj_per_mol": 10.44}
{"conformer": "3", "shape": "C1-C2-C3-Cl4 -57°; C1-C2-N7-C8 48°; N10-C11-C12-O13 -118°; C11-C12-O13-H32 86°; C11-C12-C14-C15 89°", "relative_energy_kj_per_mol": 11.28}
{"conformer": "4", "shape": "C1-C2-C3-Cl4 69°; C1-C2-N7-C8 49°; N10-C11-C12-O13 -124°; C11-C12-O13-H32 85°; C11-C12-C14-C15 90°", "relative_energy_kj_per_mol": 15.13}
{"conformer": "5", "shape": "C1-C2-C3-Cl4 68°; C1-C2-N7-C8 34°; N10-C11-C12-O13 -75°; C11-C12-O13-H32 38°; C11-C12-C14-C15 -97°", "relative_energy_kj_per_mol": 19.61}

## C[C@H]([C@@H](Cl)C#N)n1ccnc1[C@H](O)c1ccc(Cl)nc1N(C)C

{"conformer": "1", "shape": "C1-C2-C3-Cl4 178°; C1-C2-N7-C8 58°; N10-C11-C12-O13 11°; C11-C12-O13-H32 -5°; C11-C12-C14-C15 55°; hydrogen bond O13-H···N10 2.06 Å", "relative_energy_kj_per_mol": 0.00}
{"conformer": "2", "shape": "C1-C2-C3-Cl4 177°; C1-C2-N7-C8 52°; N10-C11-C12-O13 -5°; C11-C12-O13-H32 13°; C11-C12-C14-C15 -139°; hydrogen bond O13-H···N10 2.01 Å", "relative_energy_kj_per_mol": 7.72}
{"conformer": "3", "shape": "C1-C2-C3-Cl4 -177°; C1-C2-N7-C8 60°; N10-C11-C12-O13 142°; C11-C12-O13-H32 -79°; C11-C12-C14-C15 -94°", "relative_energy_kj_per_mol": 10.55}
{"conformer": "4", "shape": "C1-C2-C3-Cl4 66°; C1-C2-N7-C8 -94°; N10-C11-C12-O13 135°; C11-C12-O13-H32 -88°; C11-C12-C14-C15 -89°", "relative_energy_kj_per_mol": 13.41}

## C[C@H]([C@@H](Cl)C#N)n1ccnc1[C@@H](O)c1ccc(Cl)nc1N(C)C

{"conformer": "1", "shape": "C1-C2-C3-Cl4 -58°; C1-C2-N7-C8 44°; N10-C11-C12-O13 -10°; C11-C12-O13-H32 5°; C11-C12-C14-C15 -50°; hydrogen bond O13-H···N10 2.06 Å", "relative_energy_kj_per_mol": 0.00}
{"conformer": "2", "shape": "C1-C2-C3-Cl4 -57°; C1-C2-N7-C8 37°; N10-C11-C12-O13 132°; C11-C12-O13-H32 163°; C11-C12-C14-C15 18°", "relative_energy_kj_per_mol": 3.49}
{"conformer": "3", "shape": "C1-C2-C3-Cl4 64°; C1-C2-N7-C8 -95°; N10-C11-C12-O13 -8°; C11-C12-O13-H32 3°; C11-C12-C14-C15 -48°; hydrogen bond O13-H···N10 1.98 Å", "relative_energy_kj_per_mol": 12.54}
{"conformer": "4", "shape": "C1-C2-C3-Cl4 -65°; C1-C2-N7-C8 13°; N10-C11-C12-O13 -152°; C11-C12-O13-H32 87°; C11-C12-C14-C15 92°", "relative_energy_kj_per_mol": 17.20}
{"conformer": "5", "shape": "C1-C2-C3-Cl4 57°; C1-C2-N7-C8 -102°; N10-C11-C12-O13 148°; C11-C12-O13-H32 170°; C11-C12-C14-C15 12°", "relative_energy_kj_per_mol": 18.04}

## C[C@H]([C@H](Cl)C(C)(C)C)n1ncnn1

{"conformer": "1", "shape": "C1-C2-C3-Cl4 -53°; C2-C3-C5-C6 72°; C1-C2-N9-N10 56°", "relative_energy_kj_per_mol": 0.00}
{"conformer": "2", "shape": "C1-C2-C3-Cl4 -52°; C2-C3-C5-C6 73°; C1-C2-N9-N10 -123°", "relative_energy_kj_per_mol": 3.22}
{"conformer": "3", "shape": "C1-C2-C3-Cl4 74°; C2-C3-C5-C6 -50°; C1-C2-N9-N10 8°", "relative_energy_kj_per_mol": 8.43}
{"conformer": "4", "shape": "C1-C2-C3-Cl4 -179°; C2-C3-C5-C6 46°; C1-C2-N9-N10 70°", "relative_energy_kj_per_mol": 9.65}
{"conformer": "5", "shape": "C1-C2-C3-Cl4 180°; C2-C3-C5-C6 -76°; C1-C2-N9-N10 -105°", "relative_energy_kj_per_mol": 11.61}